Binding of pairs of molecules, calculated (gas phase, best geometry found, against the relaxed molecules far apart, from a machine-learned potential, ±0.4 kJ/mol):

pair	energy gained on contact (kJ/mol)	closest contact
O=CCC1CC1 with Clc1ccccc1 (chlorobenzene)	21.2	H···C 2.85 Å
OC=O with CBr (bromomethane)	14.7	O···H 2.36 Å
C[S@@](=O)C1C=C1 with Clc1ccccc1 (chlorobenzene)	27.6	O···H 2.49 Å
O[C@@H]1C=COC1 with CO (methanol)	27.8	H···O 1.90 Å
O/C=C/CS with COC=O (methyl formate)	31.9	H···O 1.90 Å
CCC/C=N/C with C=O (formaldehyde)	19.0	H···H 2.54 Å
C#CCC(Cl)Cl with c1ccoc1 (furan)	14.9	H···C 2.76 Å
N#CC/C=N/N with CSC (dimethyl sulfide)	20.0	H···S 2.73 Å
C1CCOC1 (tetrahydrofuran) with Cc1ccccc1 (toluene)	21.6	O···H 2.52 Å
COC=O (methyl formate) with CC(C)C (isobutane)	9.0	H···H 2.54 Å
CSC1CC1 with CC#N (acetonitrile)	18.3	H···N 2.68 Å
C#C/C=C/CCl with Clc1ccccc1 (chlorobenzene)	22.5	H···H 2.73 Å